Calculated enthalpies of isomers (isolated molecules, 298.15 K):

C3H4BrF3 (±0.3 kcal/mol)

isomer,enthalpy above the lowest of these (kcal/mol)
FC(F)C[C@H](F)Br,13.7
FC[C@H](Br)C(F)F,17.0
FC(F)(F)CCBr,0.0

C16H25N2OP (±0.3 kcal/mol)

isomer,enthalpy above the lowest of these (kcal/mol)
C[P@](CC(N)=O)[C@@H]1CCC[C@@H](Nc2ccccc2)CC1,0.8
C[P@](CC(N)=O)[C@@H]1CCC[C@H](Nc2ccccc2)CC1,0.9
C[P@](CC(N)=O)[C@H]1CCC[C@H](Nc2ccccc2)CC1,0.7
C[P@](CC(N)=O)[C@H]1CCC[C@@H](Nc2ccccc2)CC1,0.0

C7H14NO3P (±0.5 kcal/mol)

isomer,enthalpy above the lowest of these (kcal/mol)
CC(=O)N[C@H](CP(C)C)C(=O)O,24.6
COP(=O)(OC)[C@H](C)CCC#N,0.9
COP(=O)(CCCCC#N)OC,0.0

C21H27NOSi (±0.3 kcal/mol)

isomer,enthalpy above the lowest of these (kcal/mol)
C[Si](C)(C)c1ccc(C#C[C@H]2C[C@H]3CCCCOC[C@@H]32)cc1C#N,0.0
C[Si](C)(C)c1ccc(C#C[C@H]2C[C@H]3CCCCOC[C@H]32)cc1C#N,2.9
C[Si](C)(C)c1ccc(C#C[C@H]2C[C@@H]3CCCCOC[C@H]32)cc1C#N,0.8
C[Si](C)(C)c1ccc(C#C[C@H]2C[C@@H]3CCCCOC[C@@H]32)cc1C#N,0.7

C6H7F3O4S (±0.2 kcal/mol)

isomer,enthalpy above the lowest of these (kcal/mol)
CS(=O)(=O)[C@H]1C[C@@H](C(F)(F)F)OC1=O,2.1
CS(=O)(=O)[C@H]1C[C@H](C(F)(F)F)OC1=O,0.0

C13H23F3N4OS (±0.3 kcal/mol)

isomer,enthalpy above the lowest of these (kcal/mol)
CC(=O)NC[C@H]1SCCN[C@H]2N[C@@H](C(F)(F)F)C[C@@]21N(C)C,6.2
CC(=O)NC[C@H]1SCCN[C@H]2N[C@H](C(F)(F)F)C[C@@]21N(C)C,8.0
CC(=O)NC[C@H]1SCCN[C@H]2N[C@@H](C(F)(F)F)C[C@]21N(C)C,0.0
CC(=O)NC[C@H]1SCCN[C@H]2N[C@H](C(F)(F)F)C[C@]21N(C)C,2.4